## Tautomeric equilibria, computed (gas phase, 298.15 K, from a machine-learned potential, ±0.02 eV)

{"tautomer_a": "CN(C)COC(=O)C(O)C1CC1", "tautomer_b": "CN(C)COC(O)=C(O)C1CC1", "delta_h_a_to_b_ev": 1.167, "delta_g_a_to_b_ev": 1.165}
{"tautomer_a": "CN(C)COC(=O)C(O)C1CC1", "tautomer_b": "CN(C)COC(O)C(=O)C1CC1", "delta_h_a_to_b_ev": 0.531, "delta_g_a_to_b_ev": 0.501}
{"tautomer_a": "CN(C)COC(=O)C(O)C1CC1", "tautomer_b": "CN(C)COC(O)C(O)=C1CC1", "delta_h_a_to_b_ev": 1.605, "delta_g_a_to_b_ev": 1.556}
{"tautomer_a": "CC(=O)c1cccc(C(=O)NCCl)c1", "tautomer_b": "C=C(O)c1cccc(C(=O)NCCl)c1", "delta_h_a_to_b_ev": 0.520, "delta_g_a_to_b_ev": 0.537}
{"tautomer_a": "CC(=O)c1cccc(C(=O)NCCl)c1", "tautomer_b": "C=C(O)c1cccc(C(O)=NCCl)c1", "delta_h_a_to_b_ev": 1.047, "delta_g_a_to_b_ev": 1.074}
{"tautomer_a": "CC(=O)c1cccc(C(=O)NCCl)c1", "tautomer_b": "CC(=O)c1cccc(C(O)=NCCl)c1", "delta_h_a_to_b_ev": 0.511, "delta_g_a_to_b_ev": 0.521}
{"tautomer_a": "CS(=O)(=O)c1c(O)cc2c(c1F)C(O)SCC2O", "tautomer_b": "CS(=O)(=O)C1=C(F)C2=C(CC1=O)C(O)CSC2O", "delta_h_a_to_b_ev": 1.004, "delta_g_a_to_b_ev": 0.962}
{"tautomer_a": "CC(C)CN(C)C(=O)CC#N", "tautomer_b": "CC(C)CN(C)C(O)=CC#N", "delta_h_a_to_b_ev": 0.563, "delta_g_a_to_b_ev": 0.564}
{"tautomer_a": "C=Cc1cc2cccc(C(=O)O)c2[nH]1", "tautomer_b": "C=CC1=CC2=CC=CC(C(=O)O)C2=N1", "delta_h_a_to_b_ev": 1.675, "delta_g_a_to_b_ev": 1.670}
{"tautomer_a": "CC(=O)Nc1csnn1", "tautomer_b": "CC(O)=Nc1csnn1", "delta_h_a_to_b_ev": 0.309, "delta_g_a_to_b_ev": 0.350}
{"tautomer_a": "CC(=O)Nc1csnn1", "tautomer_b": "C=C(O)Nc1csnn1", "delta_h_a_to_b_ev": 1.117, "delta_g_a_to_b_ev": 1.132}
{"tautomer_a": "N#Cc1c[nH]c(C2CC2)n1", "tautomer_b": "N#Cc1cnc(C2CC2)[nH]1", "delta_h_a_to_b_ev": 0.019, "delta_g_a_to_b_ev": 0.022}
{"tautomer_a": "O=CC1CCC(CO)C1", "tautomer_b": "OC=C1CCC(CO)C1", "delta_h_a_to_b_ev": 0.390, "delta_g_a_to_b_ev": 0.342}
{"tautomer_a": "O=[N+]([O-])c1nc2ccc(CO)cc2[nH]1", "tautomer_b": "O=[N+]([O-])c1nc2cc(CO)ccc2[nH]1", "delta_h_a_to_b_ev": 0.002, "delta_g_a_to_b_ev": 0.003}
{"tautomer_a": "CC(C)C(O)=CC(=O)CCN", "tautomer_b": "CC(C)=C(O)CC(O)=CCN", "delta_h_a_to_b_ev": 0.825, "delta_g_a_to_b_ev": 0.806}
{"tautomer_a": "CC(C)C(O)=CC(=O)CCN", "tautomer_b": "CC(C)C(O)=CC(O)=CCN", "delta_h_a_to_b_ev": 0.551, "delta_g_a_to_b_ev": 0.559}
{"tautomer_a": "CC(C)C(O)=CC(=O)CCN", "tautomer_b": "CC(C)=C(O)CC(=O)CCN", "delta_h_a_to_b_ev": 0.524, "delta_g_a_to_b_ev": 0.479}
{"tautomer_a": "CC(C)C(O)=CC(=O)CCN", "tautomer_b": "CC(C)C(=O)CC(O)=CCN", "delta_h_a_to_b_ev": 0.470, "delta_g_a_to_b_ev": 0.446}
{"tautomer_a": "O=C(NC(F)C1CC1)c1ccccc1", "tautomer_b": "OC(=NC(F)C1CC1)c1ccccc1", "delta_h_a_to_b_ev": 0.458, "delta_g_a_to_b_ev": 0.481}
{"tautomer_a": "CC#CC=C(O)CCN", "tautomer_b": "CC#CCC(=O)CCN", "delta_h_a_to_b_ev": -0.149, "delta_g_a_to_b_ev": -0.183}
{"tautomer_a": "CC#CC=C(O)CCN", "tautomer_b": "CC#CCC(O)=CCN", "delta_h_a_to_b_ev": 0.145, "delta_g_a_to_b_ev": 0.139}